Proton affinities, calculated (isolated molecules, 298.15 K, from a machine-learned potential, ±0.5 kcal/mol)

COC(O)(CF)CCF

ion formed,atom,proton affinity (kcal/mol)
C[OH+]C(O)(CF)CCF,O,198.9
COC([OH2+])(CF)CCF,O,192.0

COC(=O)C1CCC(SC)C1

ion formed,atom,proton affinity (kcal/mol)
COC(=[OH+])C1CCC(SC)C1,O,215.3
COC(=O)C1CCC([SH+]C)C1,S,206.4